## Calculated enthalpies of homolysis (isolated molecules, 298.15 K, machine-learned potential, ±3 kJ/mol)

### CP(C)c1cccc(C(O)C2CNc3cnccc32)c1

bond: radicals formed; enthalpy of homolysis (kJ/mol)
- C-C: CP(C)c1cccc([CH]O)c1 + [CH]1CNc2cnccc21; 262.6
- C-P: methyl radical, [CH3] + C[P]c1cccc(C(O)C2CNc3cnccc32)c1; 293.7
- C-H: CP(C)c1cccc([C](O)C2CNc3cnccc32)c1 + hydrogen atom, [H]; 348.6
- N-H: CP(C)c1cccc(C(O)C2C[N]c3cnccc32)c1 + hydrogen atom, [H]; 353.8
- C-P: C[P]C + OC(c1c[c]ccc1)C1CNc2cnccc21; 357.0
- C-O: CP(C)c1cccc([CH]C2CNc3cnccc32)c1 + hydroxyl radical, [OH]; 359.7
- C-H: CP(C)c1cccc(C(O)[C]2CNc3cnccc32)c1 + hydrogen atom, [H]; 361.1
- C-H: CP(C)c1cccc(C(O)C2[CH]Nc3cnccc32)c1 + hydrogen atom, [H]; 379.4
- C-H: [CH2]P(C)c1cccc(C(O)C2CNc3cnccc32)c1 + hydrogen atom, [H]; 403.2
- C-C: CP(C)c1c[c]ccc1 + O[CH]C1CNc2cnccc21; 420.7
- O-H: CP(C)c1cccc(C([O])C2CNc3cnccc32)c1 + hydrogen atom, [H]; 445.2
- C-H: CP(C)c1cccc(C(O)C2CNc3[c]nccc32)c1 + hydrogen atom, [H]; 447.0
- C-H: CP(C)c1cccc(C(O)C2CNc3cn[c]cc32)c1 + hydrogen atom, [H]; 450.9
- C-H: CP(C)c1[c]ccc(C(O)C2CNc3cnccc32)c1 + hydrogen atom, [H]; 466.6
- C-H: CP(C)c1[c]c(C(O)C2CNc3cnccc32)ccc1 + hydrogen atom, [H]; 466.8
- C-H: CP(C)c1c[c]cc(C(O)C2CNc3cnccc32)c1 + hydrogen atom, [H]; 469.2
- C-H: CP(C)c1cc[c]c(C(O)C2CNc3cnccc32)c1 + hydrogen atom, [H]; 470.1
- C-H: CP(C)c1cccc(C(O)C2CNc3cnc[c]c32)c1 + hydrogen atom, [H]; 474.9

### CP(C)c1cccc(CNc2ccccn2)c1

- C-N: [CH2]c1cccc(P(C)C)c1 + [NH]c1ccccn1; 275.7
- C-P: methyl radical, [CH3] + C[P]c1cccc(CNc2ccccn2)c1; 293.6
- C-H: CP(C)c1cccc([CH]Nc2ccccn2)c1 + hydrogen atom, [H]; 335.9
- C-P: C[P]C + [c]1cccc(CNc2ccccn2)c1; 358.8
- N-H: CP(C)c1cccc(C[N]c2ccccn2)c1 + hydrogen atom, [H]; 388.0
- C-C: CP(C)c1c[c]ccc1 + [CH2]Nc1ccccn1; 393.4
- C-H: [CH2]P(C)c1cccc(CNc2ccccn2)c1 + hydrogen atom, [H]; 409.4
- C-N: CP(C)c1cccc(C[NH])c1 + [c]1ccccn1; 432.2
- C-H: CP(C)c1cccc(CNc2ccc[c]n2)c1 + hydrogen atom, [H]; 448.3
- C-H: CP(C)c1[c]c(CNc2ccccn2)ccc1 + hydrogen atom, [H]; 463.7
- C-H: CP(C)c1cccc(CNc2c[c]ccn2)c1 + hydrogen atom, [H]; 468.2
- C-H: CP(C)c1[c]ccc(CNc2ccccn2)c1 + hydrogen atom, [H]; 469.1
- C-H: CP(C)c1c[c]cc(CNc2ccccn2)c1 + hydrogen atom, [H]; 469.5
- C-H: CP(C)c1cc[c]c(CNc2ccccn2)c1 + hydrogen atom, [H]; 469.8
- C-H: CP(C)c1cccc(CNc2[c]cccn2)c1 + hydrogen atom, [H]; 472.0
- C-H: CP(C)c1cccc(CNc2cc[c]cn2)c1 + hydrogen atom, [H]; 479.5

### CP(C)c1cccc2cnccc12

- C-P: methyl radical, [CH3] + C[P]c1cccc2cnccc12; 293.2
- C-P: C[P]C + [c]1cccc2cnccc12; 358.2
- C-H: [CH2]P(C)c1cccc2cnccc12 + hydrogen atom, [H]; 406.3
- C-H: CP(C)c1cccc2[c]nccc12 + hydrogen atom, [H]; 443.4
- C-H: CP(C)c1cccc2cn[c]cc12 + hydrogen atom, [H]; 455.3
- C-H: CP(C)c1[c]ccc2cnccc12 + hydrogen atom, [H]; 463.5
- C-H: CP(C)c1cccc2cnc[c]c12 + hydrogen atom, [H]; 469.7
- C-H: CP(C)c1c[c]cc2cnccc12 + hydrogen atom, [H]; 470.8
- C-H: CP(C)c1cc[c]c2cnccc12 + hydrogen atom, [H]; 474.8